Calculated positions (Å), a relaxed molecule. Atoms in no particular order

atom,x (Å),y (Å),z (Å)
H1,0.403,4.259,-2.131
C2,-0.409,-0.779,1.338
Si3,0.609,1.851,-1.620
H4,-1.641,1.278,-2.446
H5,3.084,1.964,-1.486
H6,2.568,0.582,-2.455
H7,0.102,-2.443,3.401
H8,-0.451,0.114,-3.010
C9,-0.125,-2.258,1.281
H10,-2.046,-3.628,3.836
N11,-0.316,-0.140,0.073
H12,-2.390,-3.665,2.108
H13,0.996,1.199,0.897
H14,-0.722,3.795,-0.853
H15,-2.343,-2.124,2.969
C16,-0.627,1.174,-2.830
C17,0.289,3.648,-1.234
O18,-0.720,-0.177,2.339
C19,-0.394,-2.980,2.592
C20,-1.881,-3.105,2.894
H21,-0.715,-2.677,0.463
H22,0.989,4.022,-0.486
H23,2.524,2.207,-3.138
H24,-0.565,1.700,-3.784
H25,0.920,-2.360,0.975
H26,0.058,-3.972,2.541
C27,2.359,1.628,-2.228
C28,0.444,0.889,-0.003

SMILES: CCCC(=O)/N=C/[Si](C)(C)C